**Calculated tautomeric equilibria (gas phase, 298.15 K, machine-learned potential, ±0.5 kcal/mol)**

tautomer A	tautomer B	ΔH (A to B) (kcal/mol)	ΔG (A to B) (kcal/mol)
CC(C)(C)c1cc(CO)n[nH]1	CC(C)(C)c1cc(CO)[nH]n1	0.5	0.6
CC(C)(C)c1cc(Cl)[nH]n1	CC(C)(C)c1cc(Cl)n[nH]1	-1.3	-1.3
CC(C)(C)c1cc(Cl)n[nH]1	CC(C)(C)c1cc(Cl)[nH]n1	1.3	1.3
CC(C)(C)c1cc(F)[nH]n1	CC(C)(C)c1cc(F)n[nH]1	-3.3	-3.2
CC(C)(C)c1cc(O)[nH]n1	CC(C)(C)C1=NN=C(O)C1	9.9	10.0
CC(C)(C)c1cc(O)[nH]n1	CC(C)(C)C1=NNC(=O)C1	-4.2	-4.5
CC(C)(C)c1cc(O)[nH]n1	CC(C)(C)c1cc(O)n[nH]1	-3.8	-3.6
CC(C)(C)c1cc(O)[nH]n1	CC(C)(C)c1cc(=O)[nH][nH]1	2.0	2.4
CC(C)(C)c1cc([N+](=O)[O-])[nH]n1	CC(C)(C)c1cc([N+](=O)[O-])n[nH]1	0.1	-0.2
CC(C)(C)c1cc([N+](=O)[O-])[nH]n1	CC(C)(C)C1=CC(=[N+]([O-])O)N=N1	23.9	24.0
CC(C)(C)c1cc([N+](=O)[O-])[nH]n1	CC(C)(C)C1=CC([N+](=O)[O-])N=N1	28.2	27.6